Calculated conformers (gas phase, atoms numbered as in the SMILES, hydrogens last, machine-learned potential, ±0.1 kcal/mol)

**O=C(O)C[C@H](F)Cc1ccncc1**

conformer: shape | ΔE (kcal/mol)
- 1: O1-C2-O3-H14 0°; O1-C2-C4-C5 1°; C2-C4-C5-F6 -173°; C4-C5-C7-C8 48°; C5-C7-C8-C9 -104° | 0.00
- 2: O1-C2-O3-H14 1°; O1-C2-C4-C5 4°; C2-C4-C5-F6 -168°; C4-C5-C7-C8 -176°; C5-C7-C8-C9 -83° | 0.58
- 3: O1-C2-O3-H14 -1°; O1-C2-C4-C5 65°; C2-C4-C5-F6 59°; C4-C5-C7-C8 -64°; C5-C7-C8-C9 98° | 0.75
- 4: O1-C2-O3-H14 0°; O1-C2-C4-C5 -31°; C2-C4-C5-F6 -69°; C4-C5-C7-C8 -68°; C5-C7-C8-C9 110° | 0.89
- 5: O1-C2-O3-H14 2°; O1-C2-C4-C5 -132°; C2-C4-C5-F6 -172°; C4-C5-C7-C8 -74°; C5-C7-C8-C9 -74° | 1.69

**COCC(=O)CN**

- 1: C1-O2-C3-C4 -180°; O2-C3-C4-O5 -172°; C3-C4-C6-N7 -179°; C4-C6-N7-H15 -51° | 0.00
- 2: C1-O2-C3-C4 -177°; O2-C3-C4-O5 -168°; C3-C4-C6-N7 171°; C4-C6-N7-H15 15°; hydrogen bond N7-H···O5 2.18 Å | 0.63
- 3: C1-O2-C3-C4 77°; O2-C3-C4-O5 -153°; C3-C4-C6-N7 180°; C4-C6-N7-H15 -45° | 0.83
- 4: C1-O2-C3-C4 75°; O2-C3-C4-O5 -4°; C3-C4-C6-N7 -180°; C4-C6-N7-H15 -57° | 1.40
- 5: C1-O2-C3-C4 77°; O2-C3-C4-O5 -10°; C3-C4-C6-N7 160°; C4-C6-N7-H15 152° | 1.83

**OCCc1nncc2cnc(F)cc12**

- 1: H15-O1-C2-C3 -68°; O1-C2-C3-C4 65°; C2-C3-C4-N5 -5°; hydrogen bond O1-H···N5 2.14 Å | 0.00
- 2: H15-O1-C2-C3 -174°; O1-C2-C3-C4 66°; C2-C3-C4-N5 90° | 1.96
- 3: H15-O1-C2-C3 -180°; O1-C2-C3-C4 180°; C2-C3-C4-N5 1° | 2.82
- 4: H15-O1-C2-C3 -67°; O1-C2-C3-C4 -176°; C2-C3-C4-N5 -96° | 3.24
- 5: H15-O1-C2-C3 -78°; O1-C2-C3-C4 -176°; C2-C3-C4-N5 -3° | 3.70